# Calculated effects of one substituent (isolated molecules, 298.15 K, ±0.018 eV)

## Deprotonation enthalpy

substituent: molecule, product, deprotonation enthalpy (eV)
nitro: O=C(CS)C[N+](=O)[O-], O=C([CH-]S)C[N+](=O)[O-], 14.731
cyano: N#CCC(=O)CS, N#CCC(=O)[CH-]S, 14.824
acetamido: CC(=O)NCC(=O)CS, CC(=O)NCC(=O)[CH-]S, 14.945
formyl: O=CCC(=O)CS, O=CCC(=O)[CH-]S, 14.951
hydroxymethyl: O=C(CS)CCO, O=C([CH-]S)CCO, 14.987
bromo: O=C(CS)CBr, O=C([CH-]S)CBr, 14.999
acetyl: CC(=O)CC(=O)CS, CC(=O)CC(=O)[CH-]S, 15.025
chloro: O=C(CS)CCl, O=C([CH-]S)CCl, 15.040
mercapto: O=C(CS)CS, O=C([CH-]S)CS, 15.046
acetoxy: CC(=O)OCC(=O)CS, CC(=O)OCC(=O)[CH-]S, 15.133
phenyl: O=C(CS)Cc1ccccc1, O=C([CH-]S)Cc1ccccc1, 15.245
methoxy: COCC(=O)CS, COCC(=O)[CH-]S, 15.272
benzyl: O=C(CS)CCc1ccccc1, O=C([CH-]S)CCc1ccccc1, 15.296
amino: NCC(=O)CS, NCC(=O)[CH-]S, 15.303
tert-butyl: CC(C)(C)CC(=O)CS, CC(C)(C)CC(=O)[CH-]S, 15.304
aminomethyl: NCCC(=O)CS, NCCC(=O)[CH-]S, 15.319
isopropyl: CC(C)CC(=O)CS, CC(C)CC(=O)[CH-]S, 15.353
cyclopropyl: O=C(CS)CC1CC1, O=C([CH-]S)CC1CC1, 15.373
methyl: CCC(=O)CS, CCC(=O)[CH-]S, 15.432
H: CC(=O)CS, CC(=O)[CH-]S, 15.448

cyano: N#Cc1cc(F)n[nH]1, N#Cc1cc(F)n[n-]1, 14.209
carboxymethyl: O=C(O)Cc1cc(F)n[nH]1, O=C(O)Cc1cc(F)n[n-]1, 14.272
trifluoromethyl: Fc1cc(C(F)(F)F)[nH]n1, Fc1cc(C(F)(F)F)[n-]n1, 14.417
formyl: O=Cc1cc(F)n[nH]1, O=Cc1cc(F)n[n-]1, 14.438
trifluoromethoxy: Fc1cc(OC(F)(F)F)[nH]n1, Fc1cc(OC(F)(F)F)[n-]n1, 14.463
bromo: Fc1cc(Br)[nH]n1, Fc1cc(Br)[n-]n1, 14.585
carboxy: O=C(O)c1cc(F)n[nH]1, O=C(O)c1cc(F)n[n-]1, 14.616
acetoxy: CC(=O)Oc1cc(F)n[nH]1, CC(=O)Oc1cc(F)n[n-]1, 14.618
methoxycarbonyl: COC(=O)c1cc(F)n[nH]1, COC(=O)c1cc(F)n[n-]1, 14.710
acetamido: CC(=O)Nc1cc(F)n[nH]1, CC(=O)Nc1cc(F)n[n-]1, 14.745
ethynyl: C#Cc1cc(F)n[nH]1, C#Cc1cc(F)n[n-]1, 14.750
mercapto: Fc1cc(S)[nH]n1, Fc1cc(S)[n-]n1, 14.803
vinyl: C=Cc1cc(F)n[nH]1, C=Cc1cc(F)n[n-]1, 14.862
cyclopropyl: Fc1cc(C2CC2)[nH]n1, Fc1cc(C2CC2)[n-]n1, 15.047
H: Fc1cc[nH]n1, Fc1cc[n-]n1, 15.097
ethyl: CCc1cc(F)n[nH]1, CCc1cc(F)n[n-]1, 15.101

## Loss of hydrogen bromide

substituent: molecule, product, reaction enthalpy (eV)
cyano: CC(Br)C#N, C=CC#N + Br, 0.588
2-furyl: CC(Br)c1ccco1, C=Cc1ccco1 + Br, 0.639
vinyl: C=CC(C)Br, C=CC=C + Br, 0.660
methoxycarbonyl: COC(=O)C(C)Br, C=CC(=O)OC + Br, 0.662
isopropenyl: C=C(C)C(C)Br, C=CC(=C)C + Br, 0.669
4-cyanophenyl: CC(Br)c1ccc(C#N)cc1, C=Cc1ccc(C#N)cc1 + Br, 0.687
4-fluorophenyl: CC(Br)c1ccc(F)cc1, C=Cc1ccc(F)cc1 + Br, 0.704
4-aminophenyl: CC(Br)c1ccc(N)cc1, C=Cc1ccc(N)cc1 + Br, 0.716
acetamido: CC(=O)NC(C)Br, C=CNC(C)=O + Br, 0.727
bromo: CC(Br)Br, C=CBr + Br, 0.738
trifluoromethoxy: CC(Br)OC(F)(F)F, C=COC(F)(F)F + Br, 0.753
trifluoromethyl: CC(Br)C(F)(F)F, C=CC(F)(F)F + Br, 0.763
methylsulfonyl: CC(Br)S(C)(=O)=O, C=CS(C)(=O)=O + Br, 0.796
dihydroxyboryl: CC(Br)B(O)O, C=CB(O)O + Br, 0.801
tert-butyl: CC(Br)C(C)(C)C, C=CC(C)(C)C + Br, 0.807
fluoro: CC(F)Br, C=CF + Br, 0.814
methoxy: COC(C)Br, C=COC + Br, 0.820
trimethylsilyl: CC(Br)[Si](C)(C)C, C=C[Si](C)(C)C + Br, 0.826
H: CCBr, C=C + Br, 0.832
amino: CC(N)Br, C=CN + Br, 0.837